Enthalpies of homolysis, calculated (isolated molecules, 298.15 K, machine-learned potential, ±2 kJ/mol)

CCC(C)(N)O:

{"bond": "C-C", "radicals_formed": "[CH3] + [CH2]C(C)(N)O", "enthalpy_of_homolysis_kj_per_mol": 377}
{"bond": "C-C", "radicals_formed": "[CH2]C + C[C](N)O", "enthalpy_of_homolysis_kj_per_mol": 355}
{"bond": "C-C", "radicals_formed": "CC[C](N)O + [CH3]", "enthalpy_of_homolysis_kj_per_mol": 360}
{"bond": "C-N", "radicals_formed": "CC[C](C)O + [NH2]", "enthalpy_of_homolysis_kj_per_mol": 368}
{"bond": "C-O", "radicals_formed": "CC[C](C)N + [OH]", "enthalpy_of_homolysis_kj_per_mol": 396}
{"bond": "C-H", "radicals_formed": "[CH2]CC(C)(N)O + [H]", "enthalpy_of_homolysis_kj_per_mol": 422}
{"bond": "C-H", "radicals_formed": "C[CH]C(C)(N)O + [H]", "enthalpy_of_homolysis_kj_per_mol": 414}
{"bond": "C-H", "radicals_formed": "[CH2]C(N)(O)CC + [H]", "enthalpy_of_homolysis_kj_per_mol": 429}
{"bond": "N-H", "radicals_formed": "CCC(C)([NH])O + [H]", "enthalpy_of_homolysis_kj_per_mol": 426}
{"bond": "O-H", "radicals_formed": "CCC(C)(N)[O] + [H]", "enthalpy_of_homolysis_kj_per_mol": 438}

CC(=O)OC1CCN(C(=O)O)C1:

{"bond": "C-C", "radicals_formed": "[CH3] + O=[C]OC1CCN(C(=O)O)C1", "enthalpy_of_homolysis_kj_per_mol": 397}
{"bond": "C-O", "radicals_formed": "C[C]=O + [O]C1CCN(C(=O)O)C1", "enthalpy_of_homolysis_kj_per_mol": 421}
{"bond": "C-O", "radicals_formed": "CC([O])=O + O=C(O)N1C[CH]CC1", "enthalpy_of_homolysis_kj_per_mol": 375}
{"bond": "C-N", "radicals_formed": "CC(=O)OC1CC[N]C1 + O=[C]O", "enthalpy_of_homolysis_kj_per_mol": 402}
{"bond": "C-O", "radicals_formed": "CC(=O)OC1CCN([C]=O)C1 + [OH]", "enthalpy_of_homolysis_kj_per_mol": 456}
{"bond": "C-H", "radicals_formed": "[CH2]C(=O)OC1CCN(C(=O)O)C1 + [H]", "enthalpy_of_homolysis_kj_per_mol": 412}
{"bond": "C-H", "radicals_formed": "CC(=O)O[C]1CCN(C(=O)O)C1 + [H]", "enthalpy_of_homolysis_kj_per_mol": 419}
{"bond": "C-H", "radicals_formed": "CC(=O)OC1[CH]CN(C(=O)O)C1 + [H]", "enthalpy_of_homolysis_kj_per_mol": 422}
{"bond": "C-H", "radicals_formed": "CC(=O)OC1C[CH]N(C(=O)O)C1 + [H]", "enthalpy_of_homolysis_kj_per_mol": 389}
{"bond": "O-H", "radicals_formed": "CC(=O)OC1CCN(C([O])=O)C1 + [H]", "enthalpy_of_homolysis_kj_per_mol": 457}
{"bond": "C-H", "radicals_formed": "CC(=O)OC1[CH]N(C(=O)O)CC1 + [H]", "enthalpy_of_homolysis_kj_per_mol": 383}

Cc1nc2[nH]nnc2c(CCO)c1F:

{"bond": "C-C", "radicals_formed": "[CH3] + OCCc1c(F)[c]nc2[nH]nnc12", "enthalpy_of_homolysis_kj_per_mol": 435}
{"bond": "C-C", "radicals_formed": "Cc1nc2[nH]nnc2[c]c1F + [CH2]CO", "enthalpy_of_homolysis_kj_per_mol": 466}
{"bond": "C-C", "radicals_formed": "[CH2]c1c(F)c(C)nc2[nH]nnc12 + [CH2]O", "enthalpy_of_homolysis_kj_per_mol": 321}
{"bond": "C-O", "radicals_formed": "[CH2]Cc1c(F)c(C)nc2[nH]nnc12 + [OH]", "enthalpy_of_homolysis_kj_per_mol": 406}
{"bond": "C-F", "radicals_formed": "Cc1[c]c(CCO)c2nn[nH]c2n1 + [F]", "enthalpy_of_homolysis_kj_per_mol": 524}
{"bond": "C-H", "radicals_formed": "[CH2]c1nc2[nH]nnc2c(CCO)c1F + [H]", "enthalpy_of_homolysis_kj_per_mol": 381}
{"bond": "N-H", "radicals_formed": "Cc1nc2c(c(CCO)c1F)N=N[N]2 + [H]", "enthalpy_of_homolysis_kj_per_mol": 458}
{"bond": "C-H", "radicals_formed": "Cc1nc2[nH]nnc2c([CH]CO)c1F + [H]", "enthalpy_of_homolysis_kj_per_mol": 368}
{"bond": "C-H", "radicals_formed": "Cc1nc2[nH]nnc2c(C[CH]O)c1F + [H]", "enthalpy_of_homolysis_kj_per_mol": 394}
{"bond": "O-H", "radicals_formed": "Cc1nc2[nH]nnc2c(CC[O])c1F + [H]", "enthalpy_of_homolysis_kj_per_mol": 448}